**Vibrations (calculated, gas phase, harmonic)**

**CCc1ccnc(O[C@H]2CCC[C@H]3CCCCC[C@H]32)n1, C17H26N2O**

Harmonic vibrations (cm^-1): 27, 31, 46, 55, 94, 117, 140, 144, 170, 184, 222, 242, 266, 287, 302, 305, 328, 364, 386, 387, 431, 468, 473, 480, 517, 549, 554, 604, 633, 693, 705, 743, 783, 794, 802, 814, 828, 843, 848, 861, 878, 879, 932, 948, 969, 982, 988, 992, 996, 1003, 1005, 1039, 1044, 1073, 1079, 1095, 1099, 1108, 1113, 1118, 1120, 1136, 1151, 1184, 1196, 1227, 1236, 1246, 1251, 1256, 1282, 1292, 1298, 1312, 1328, 1336, 1346, 1354, 1363, 1365, 1375, 1380, 1382, 1386, 1392, 1396, 1400, 1404, 1408, 1413, 1420, 1456, 1482, 1486, 1488, 1490, 1492, 1492, 1500, 1501, 1503, 1505, 1512, 1517, 1620, 1625, 2991, 3002, 3007, 3014, 3017, 3022, 3027, 3028, 3029, 3038, 3043, 3052, 3057, 3063, 3066, 3067, 3076, 3079, 3084, 3092, 3096, 3098, 3123, 3132, 3171, 3216
Zero-point energy: 1082 kJ/mol
Entropy at 298.15 K (vibrations below 60 cm^-1 counted as 60): 570.6 J/(mol K)
Rotational constants (GHz): 0.615, 0.202, 0.181

**CCc1ccnc(O[C@H]2CCC[C@H]3CCCCC[C@@H]32)n1, C17H26N2O**

Harmonic vibrations (cm^-1): 25, 30, 41, 49, 94, 114, 128, 158, 170, 197, 202, 239, 258, 282, 299, 324, 334, 351, 372, 398, 418, 434, 465, 482, 515, 525, 544, 559, 620, 666, 708, 776, 786, 796, 802, 813, 830, 841, 846, 856, 882, 901, 919, 942, 961, 971, 998, 1002, 1003, 1008, 1011, 1052, 1059, 1077, 1093, 1093, 1106, 1117, 1122, 1124, 1130, 1142, 1153, 1184, 1212, 1230, 1234, 1246, 1258, 1259, 1278, 1287, 1296, 1301, 1318, 1335, 1342, 1348, 1352, 1368, 1376, 1377, 1380, 1385, 1388, 1394, 1397, 1400, 1407, 1409, 1414, 1455, 1487, 1488, 1489, 1490, 1491, 1493, 1494, 1503, 1505, 1505, 1509, 1518, 1608, 1634, 2981, 3003, 3011, 3012, 3016, 3022, 3022, 3025, 3026, 3031, 3043, 3055, 3059, 3063, 3064, 3066, 3069, 3072, 3079, 3088, 3099, 3101, 3121, 3135, 3174, 3216
Zero-point energy: 1081 kJ/mol
Entropy at 298.15 K (vibrations below 60 cm^-1 counted as 60): 573.9 J/(mol K)
Rotational constants (GHz): 0.654, 0.170, 0.148